**Computed heats of reaction (gas phase, 298.15 K, ±3 kJ/mol)**

reaction: type | heat of reaction (kJ/mol) | Gibbs energy of reaction (kJ/mol)
CC(=O)Oc1c(N)cccc1C#N + ClCl ⇌ CC(=O)Oc1c(C#N)ccc(Cl)c1N + Cl: chlorination of the aromatic ring | -123 | -121
CC(=O)Oc1c(N)cccc1C#N + O ⇌ CC(=O)Oc1c(N)cccc1C(N)=O: addition of water to the C≡N bond | -74 | -25
CC(=O)Oc1c(N)cccc1C#N + C ⇌ CC + N#Cc1cccc(N)c1OC=O: exchange of groups with methane | 48 | 45
CC(=O)Oc1c(N)cccc1C#N + O ⇌ CC(=O)O + N#Cc1cccc(N)c1O: hydrolysis of the C(=O)-O bond | -17 | -23
CC(=O)Oc1c(N)cccc1C#N + C ⇌ C#N + CC(=O)Oc1c(C)cccc1N: exchange of groups with methane | 33 | 29
CC(=O)Oc1c(N)cccc1C#N + O[N+](=O)[O-] ⇌ CC(=O)Oc1c(N)cc([N+](=O)[O-])cc1C#N + O: nitration of the aromatic ring with nitric acid | -119 | -114
CC(=O)Oc1c(N)cccc1C#N + O[N+](=O)[O-] ⇌ CC(=O)Oc1c(C#N)ccc([N+](=O)[O-])c1N + O: nitration of the aromatic ring with nitric acid | -124 | -118
CC(=O)Oc1c(N)cccc1C#N + ClCl ⇌ N#Cc1cccc(N)c1OC(=O)CCl + Cl: chlorination of a saturated carbon | -96 | -93
CC(=O)OC1CCN(F)C1 + O ⇌ CC(=O)O + OC1CCN(F)C1: hydrolysis of the C(=O)-O bond | 19 | 12
CC(=O)OC1CCN(F)C1 + C ⇌ CC + O=COC1CCN(F)C1: exchange of groups with methane | 42 | 41
CC(=O)OC1CCN(F)C1 + ClCl ⇌ O=C(CCl)OC1CCN(F)C1 + Cl: chlorination of a saturated carbon | -95 | -91
CC(=O)OC1CCN(F)C1 + ClCl ⇌ CC(=O)OC1CC(Cl)N(F)C1 + Cl: chlorination of a saturated carbon | -120 | -117